# Computed isomers (isolated molecules, 298.15 K)

## C15H16N4O2 (±0.3 kcal/mol)

isomer,ΔH relative to the lowest isomer listed (kcal/mol)
CCC(=O)c1cnc(Cc2ccc(/C=N\O)cc2C)nn1,2.1
CCC(=O)c1cnc(Cc2ccc(/C=N/O)cc2C)nn1,0.0

## C12H15N (±0.2 kcal/mol)

isomer,ΔH relative to the lowest isomer listed (kcal/mol)
NC/C=C\c1cccc(C2CC2)c1,1.9
NC/C=C/c1cccc(C2CC2)c1,0.0

## C15H25N5O2 (±0.3 kcal/mol)

isomer,ΔH relative to the lowest isomer listed (kcal/mol)
CC(C)[C@H]1CCC[C@H](N[C@]2([N+](=O)[O-])C[C@H]2Cn2cncn2)C1,3.7
CC(C)[C@H]1CCC[C@H](N[C@]2([N+](=O)[O-])C[C@@H]2Cn2cncn2)C1,1.4
CC(C)[C@H]1CCC[C@@H](N[C@]2([N+](=O)[O-])C[C@H]2Cn2cncn2)C1,0.0

## C7H14NOP (±0.2 kcal/mol)

isomer,ΔH relative to the lowest isomer listed (kcal/mol)
CN(/C=C\P(C)C)CC=O,2.0
CN(/C=C/P(C)C)CC=O,0.0

## C4H8N2O2 (±0.18 kcal/mol)

isomer,ΔH relative to the lowest isomer listed (kcal/mol)
NC/C=N\CC(=O)O,1.7
NC/C=N/CC(=O)O,0.0

## C10H15OP (±0.5 kcal/mol)

isomer,ΔH relative to the lowest isomer listed (kcal/mol)
C#CC/C=C\OCC(=C)P(C)C,49.6
C#CC/C=C/[C@H](OC=C)P(C)C,47.9
C#CC[C@H](/C=C/P(C)C)OC=C,46.2
CC(=O)/C=C/C=C/C=C/P(C)C,0.0